Calculated conformers (isolated molecules, atoms numbered as in the SMILES, hydrogens last, machine-learned potential, ±0.1 kcal/mol)

CO[C@@H](N)C(=O)NCC(C)=O:

conformer  shape                                                                                        relative energy (kcal/mol)
1          C1-O2-C3-N4 70°; O2-C3-N4-H16 -175°; O2-C3-C5-O6 -175°; C3-C5-N7-C8 170°; C5-N7-C8-C9 -91°   0.00
2          C1-O2-C3-N4 156°; O2-C3-N4-H16 52°; O2-C3-C5-O6 34°; C3-C5-N7-C8 -179°; C5-N7-C8-C9 -173°    0.10
3          C1-O2-C3-N4 68°; O2-C3-N4-H16 72°; O2-C3-C5-O6 -169°; C3-C5-N7-C8 178°; C5-N7-C8-C9 93°      0.17
4          C1-O2-C3-N4 -63°; O2-C3-N4-H16 -42°; O2-C3-C5-O6 -102°; C3-C5-N7-C8 -174°; C5-N7-C8-C9 176°  0.32
5          C1-O2-C3-N4 159°; O2-C3-N4-H16 58°; O2-C3-C5-O6 20°; C3-C5-N7-C8 168°; C5-N7-C8-C9 -76°      0.49

CO[C@@H](N)C(=O)NCC1CC1:

conformer  shape                                                                                        relative energy (kcal/mol)
1          C1-O2-C3-N4 68°; O2-C3-N4-H16 72°; O2-C3-C5-O6 -178°; C3-C5-N7-C8 178°; C5-N7-C8-C9 -96°     0.00
2          C1-O2-C3-N4 69°; O2-C3-N4-H16 -174°; O2-C3-C5-O6 -168°; C3-C5-N7-C8 -176°; C5-N7-C8-C9 87°   0.25
3          C1-O2-C3-N4 68°; O2-C3-N4-H16 70°; O2-C3-C5-O6 -175°; C3-C5-N7-C8 -179°; C5-N7-C8-C9 139°    0.29
4          C1-O2-C3-N4 68°; O2-C3-N4-H16 -173°; O2-C3-C5-O6 -174°; C3-C5-N7-C8 -180°; C5-N7-C8-C9 -99°  0.74
5          C1-O2-C3-N4 157°; O2-C3-N4-H16 52°; O2-C3-C5-O6 30°; C3-C5-N7-C8 -179°; C5-N7-C8-C9 -96°     1.19

CO[C@@H](N)C(=O)NCC1CCC1:

conformer  shape                                                                                                                       relative energy (kcal/mol)
1          C1-O2-C3-N4 -51°; O2-C3-N4-H17 -96°; O2-C3-C5-O6 -146°; C3-C5-N7-C8 -175°; C5-N7-C8-C9 84°; hydrogen bond N4-H···O6 2.14 Å  0.00
2          C1-O2-C3-N4 68°; O2-C3-N4-H17 -174°; O2-C3-C5-O6 -170°; C3-C5-N7-C8 -180°; C5-N7-C8-C9 98°                                  0.24
3          C1-O2-C3-N4 68°; O2-C3-N4-H17 70°; O2-C3-C5-O6 -176°; C3-C5-N7-C8 -179°; C5-N7-C8-C9 -98°                                   0.29
4          C1-O2-C3-N4 68°; O2-C3-N4-H17 -173°; O2-C3-C5-O6 -177°; C3-C5-N7-C8 178°; C5-N7-C8-C9 -88°                                  0.94
5          C1-O2-C3-N4 157°; O2-C3-N4-H17 -64°; O2-C3-C5-O6 35°; C3-C5-N7-C8 -174°; C5-N7-C8-C9 79°                                    1.64

CO[C@@H](N)C(=O)NCCCO:

conformer  shape                                                                                                                       relative energy (kcal/mol)
1          C1-O2-C3-N4 68°; O2-C3-N4-H16 -173°; O2-C3-C5-O6 -172°; C3-C5-N7-C8 179°; C5-N7-C8-C9 92°; hydrogen bond O11-H···O6 1.93 Å  0.00
2          C1-O2-C3-N4 166°; O2-C3-N4-H16 -47°; O2-C3-C5-O6 87°; C3-C5-N7-C8 173°; C5-N7-C8-C9 -91°; hydrogen bond O11-H···O6 1.92 Å   2.47
3          C1-O2-C3-N4 161°; O2-C3-N4-H16 69°; O2-C3-C5-O6 160°; C3-C5-N7-C8 -170°; C5-N7-C8-C9 91°; hydrogen bond O11-H···O6 2.08 Å   4.08
4          C1-O2-C3-N4 -75°; O2-C3-N4-H16 58°; O2-C3-C5-O6 27°; C3-C5-N7-C8 -176°; C5-N7-C8-C9 -95°; hydrogen bond O11-H···O6 1.88 Å   4.67
5          C1-O2-C3-N4 155°; O2-C3-N4-H16 52°; O2-C3-C5-O6 36°; C3-C5-N7-C8 -176°; C5-N7-C8-C9 78°                                     5.47

CO[C@@H](N)C(=O)NCCCl:

conformer  shape                                                                                       relative energy (kcal/mol)
1          C1-O2-C3-N4 68°; O2-C3-N4-H15 -174°; O2-C3-C5-O6 -169°; C3-C5-N7-C8 -177°; C5-N7-C8-C9 78°  0.00
2          C1-O2-C3-N4 68°; O2-C3-N4-H15 -173°; O2-C3-C5-O6 -176°; C3-C5-N7-C8 176°; C5-N7-C8-C9 -80°  0.02
3          C1-O2-C3-N4 68°; O2-C3-N4-H15 -172°; O2-C3-C5-O6 -170°; C3-C5-N7-C8 179°; C5-N7-C8-C9 78°   0.86
4          C1-O2-C3-N4 157°; O2-C3-N4-H15 -63°; O2-C3-C5-O6 29°; C3-C5-N7-C8 177°; C5-N7-C8-C9 -75°    0.88
5          C1-O2-C3-N4 167°; O2-C3-N4-H15 60°; O2-C3-C5-O6 143°; C3-C5-N7-C8 176°; C5-N7-C8-C9 -74°    0.91